Electron affinities of radicals (computed, gas phase, 298.15 K, machine-learned potential, ±0.5 kcal/mol)

radical: anion; electron affinity (kcal/mol)
[O]C(=CC(=O)CC1CC1)[N+](=O)[O-]: O=C(C=C([O-])[N+](=O)[O-])CC1CC1; 90.0
[O]C(=CC(=O)CC(F)(F)F)c1ccc(F)cc1: O=C(C=C([O-])c1ccc(F)cc1)CC(F)(F)F; 79.9
O=C([CH]C(F)(F)F)C=C(O)c1ccc(F)cc1: O=C(C=C(O)c1ccc(F)cc1)[CH-]C(F)(F)F; 74.6
[O]C(=CC(=O)CCl)c1ccco1: O=C(C=C([O-])c1ccco1)CCl; 76.2
O=C([CH]Cl)C=C(O)c1ccco1: O=C(C=C(O)c1ccco1)[CH-]Cl; 58.8
[O]C(=CC(=O)CS)c1cccs1: O=C(C=C([O-])c1cccs1)CS; 77.0
O=C([CH]S)C=C(O)c1cccs1: O=C(C=C(O)c1cccs1)[CH-]S; 52.1
O=C(C=C(O)c1cccs1)C[S]: O=C(C=C(O)c1cccs1)C[S-]; 61.7
[O]C=CC(=O)CCF: O=C(C=C[O-])CCF; 72.1
O=C([CH]CF)C=CO: O=C(C=CO)[CH-]CF; 59.7
[O]C=CC(=O)CCO: O=C(C=C[O-])CCO; 74.5
O=C([CH]CO)C=CO: O=C(C=CO)[CH-]CO; 58.2
[O]CCC(=O)C=CO: O=C(C=CO)CC[O-]; 55.4